**Conformers (computed, isolated molecules, atoms numbered as in the SMILES, hydrogens last, from a machine-learned potential, ±0.4 kJ/mol)**

CCC=C=CCC(N)=O:

conformer  shape                                                                     relative energy (kJ/mol)
1          C1-C2-C3-C4 4°; C4-C5-C6-C7 117°; C5-C6-C7-N8 -94°; C6-C7-N8-H19 169°     0.00
2          C1-C2-C3-C4 121°; C4-C5-C6-C7 -117°; C5-C6-C7-N8 93°; C6-C7-N8-H19 -168°  1.77
3          C1-C2-C3-C4 -118°; C4-C5-C6-C7 118°; C5-C6-C7-N8 -98°; C6-C7-N8-H19 169°  1.88
4          C1-C2-C3-C4 117°; C4-C5-C6-C7 114°; C5-C6-C7-N8 -92°; C6-C7-N8-H19 13°    1.92
5          C1-C2-C3-C4 118°; C4-C5-C6-C7 119°; C5-C6-C7-N8 -105°; C6-C7-N8-H19 170°  1.95

CCC=C=CCCC#N:

conformer  shape                                                   relative energy (kJ/mol)
1          C1-C2-C3-C4 114°; C4-C5-C6-C7 97°; C5-C6-C7-C8 -63°     0.00
2          C1-C2-C3-C4 2°; C4-C5-C6-C7 113°; C5-C6-C7-C8 60°       0.90
3          C1-C2-C3-C4 -120°; C4-C5-C6-C7 115°; C5-C6-C7-C8 60°    2.79
4          C1-C2-C3-C4 119°; C4-C5-C6-C7 116°; C5-C6-C7-C8 61°     2.85
5          C1-C2-C3-C4 119°; C4-C5-C6-C7 -114°; C5-C6-C7-C8 -177°  3.60

CCC=C=CCCCO:

conformer  shape                                                                                        relative energy (kJ/mol)
1          C1-C2-C3-C4 117°; C4-C5-C6-C7 114°; C5-C6-C7-C8 -63°; C6-C7-C8-O9 76°; C7-C8-O9-H23 -57°     0.00
2          C1-C2-C3-C4 117°; C4-C5-C6-C7 5°; C5-C6-C7-C8 73°; C6-C7-C8-O9 -179°; C7-C8-O9-H23 58°       2.86
3          C1-C2-C3-C4 117°; C4-C5-C6-C7 114°; C5-C6-C7-C8 179°; C6-C7-C8-O9 61°; C7-C8-O9-H23 64°      5.04
4          C1-C2-C3-C4 117°; C4-C5-C6-C7 116°; C5-C6-C7-C8 179°; C6-C7-C8-O9 -66°; C7-C8-O9-H23 70°     5.65
5          C1-C2-C3-C4 -118°; C4-C5-C6-C7 114°; C5-C6-C7-C8 -68°; C6-C7-C8-O9 -178°; C7-C8-O9-H23 -65°  5.85

CCC=C=CCCF:

conformer  shape                                                   relative energy (kJ/mol)
1          C1-C2-C3-C4 1°; C4-C5-C6-C7 2°; C5-C6-C7-F8 179°        0.00
2          C1-C2-C3-C4 -1°; C4-C5-C6-C7 119°; C5-C6-C7-F8 62°      0.01
3          C1-C2-C3-C4 118°; C4-C5-C6-C7 118°; C5-C6-C7-F8 63°     1.46
4          C1-C2-C3-C4 116°; C4-C5-C6-C7 -110°; C5-C6-C7-F8 -177°  1.88
5          C1-C2-C3-C4 120°; C4-C5-C6-C7 110°; C5-C6-C7-F8 175°    1.93

CCC=C=CCOC(F)(F)F:

conformer  shape                                                                     relative energy (kJ/mol)
1          C1-C2-C3-C4 119°; C4-C5-C6-O7 -118°; C5-C6-O7-C8 -169°; C6-O7-C8-F9 -57°  0.00
2          C1-C2-C3-C4 -121°; C4-C5-C6-O7 121°; C5-C6-O7-C8 177°; C6-O7-C8-F9 60°    0.05
3          C1-C2-C3-C4 120°; C4-C5-C6-O7 117°; C5-C6-O7-C8 98°; C6-O7-C8-F9 -56°     1.94
4          C1-C2-C3-C4 -120°; C4-C5-C6-O7 120°; C5-C6-O7-C8 -96°; C6-O7-C8-F9 -64°   2.45
5          C1-C2-C3-C4 118°; C4-C5-C6-O7 121°; C5-C6-O7-C8 -95°; C6-O7-C8-F9 178°    2.46

CCC=C=CC[Si](C)(C)C:

conformer  shape                                                     relative energy (kJ/mol)
1          C1-C2-C3-C4 116°; C4-C5-C6-Si7 -102°; C5-C6-Si7-C8 -177°  0.00
2          C1-C2-C3-C4 -118°; C4-C5-C6-Si7 103°; C5-C6-Si7-C8 -62°   0.61
3          C1-C2-C3-C4 117°; C4-C5-C6-Si7 98°; C5-C6-Si7-C8 174°     0.66
4          C1-C2-C3-C4 119°; C4-C5-C6-Si7 102°; C5-C6-Si7-C8 57°     0.66